Geometry (computed, gas phase, Å, at the energy minimum)

CCO[C@@H](C[C@H]1C[C@@H](O)CCN(C(N)=O)C1)c1nonc1N, C13H23N5O4:

45
CCO[C@@H](C[C@H]1C[C@@H](O)CCN(C(N)=O)C1)c1nonc1N C13H23N5O4
H 0.25 -0.66 4.76
H -2.74 0.40 3.86
O -1.63 -0.95 -1.43
C -0.83 -0.23 3.19
H 0.23 -1.39 -1.72
C 2.15 0.86 -0.87
H -3.73 0.83 1.61
C 0.37 0.41 0.96
C 1.64 0.92 -3.18
H 2.33 1.76 -3.34
H -3.76 -2.00 -1.19
H 2.97 1.55 -1.09
H 2.37 1.18 1.20
C 0.38 0.40 2.49
H 2.19 -0.01 -3.34
C 1.56 1.25 0.48
H 0.78 0.95 -5.15
O 1.14 0.98 -1.85
H -0.98 -1.25 2.82
N 3.90 -0.75 -0.32
N -3.53 -1.53 -0.33
C -0.94 0.95 0.38
H -3.30 -0.85 1.95
O 4.11 -2.09 -0.39
H -0.81 1.10 -0.69
H 0.48 -0.62 0.61
H -1.18 1.92 0.83
N 3.03 -2.73 -0.97
H -0.09 1.93 -3.96
H -4.31 -1.11 0.14
H 1.26 2.30 0.44
N -2.07 0.06 0.56
C -2.89 0.14 1.76
H 0.47 1.42 2.87
H 1.28 -0.14 2.82
O -0.61 -0.26 4.60
C -2.37 -0.79 -0.46
H -0.22 0.16 -3.92
C 0.45 1.00 -4.11
C 2.17 -1.78 -1.26
N 1.01 -2.01 -1.93
H -1.88 1.63 2.97
H 0.74 -2.98 -1.96
C -2.11 0.56 2.99
C 2.73 -0.53 -0.83

Rotational constants (GHz): 0.367, 0.212, 0.173

CCO[C@@](C/C=N\O)(c1nnns1)[C@@H]1CCCCS1, C11H18N4O2S2:

37
CCO[C@@](C/C=N\O)(c1nnns1)[C@@H]1CCCCS1 C11H18N4O2S2
S -0.39 0.56 2.11
H 1.36 0.59 0.49
H 0.40 2.38 -1.43
H -1.80 3.48 -1.82
H -0.74 4.53 -0.87
H 2.49 -2.50 2.15
O -1.14 1.25 -0.61
C 0.96 0.38 3.31
C 1.51 -1.03 3.38
N 2.12 -0.38 -3.18
C -1.29 3.59 -0.87
N 1.26 -0.08 -4.08
H -2.26 -3.08 -3.46
H 1.75 1.09 3.05
H 0.72 -1.71 3.70
H 1.49 -1.87 0.02
C -2.60 -0.86 -1.51
H -1.94 -1.02 0.49
S -0.25 0.21 -3.40
C 2.08 -1.49 2.04
H 0.17 2.55 0.33
C 0.38 -0.09 -1.85
H 0.21 -2.13 1.21
H 2.92 -0.84 1.76
N -2.86 -1.58 -2.53
H -3.28 -0.02 -1.39
C 1.04 -1.48 0.93
C -0.42 0.02 -0.57
O -1.94 -2.64 -2.66
N 1.66 -0.38 -1.91
H -1.05 -2.04 -0.65
H -2.04 3.63 -0.08
C 0.51 -0.07 0.66
H 0.53 0.69 4.26
C -1.51 -1.07 -0.51
H 2.29 -1.06 4.14
C -0.35 2.44 -0.63

Rotational constants (GHz): 0.439, 0.236, 0.228

CCO[C@@](C/C=N\O)(c1nnns1)[C@H]1CCCCS1, C11H18N4O2S2:

37
CCO[C@@](C/C=N\O)(c1nnns1)[C@H]1CCCCS1 C11H18N4O2S2
C -1.75 -2.30 1.29
S 0.30 -0.63 -2.95
O -1.81 1.34 2.57
H 0.84 2.82 1.55
H 3.79 2.80 -1.95
H -2.79 -2.61 1.21
H -1.01 -3.85 -0.01
C 0.63 -3.10 1.16
H 0.08 -0.25 1.48
N -0.61 2.07 2.66
C 0.09 0.70 -0.43
O 1.49 0.93 -0.47
H 3.59 1.04 -2.05
C -0.83 -3.48 1.00
H -1.59 -1.96 2.32
N -1.44 1.06 -2.35
N -1.67 0.67 -3.64
C -1.51 -1.14 0.33
H -1.72 1.66 0.26
H -2.23 -0.35 0.54
H 1.38 2.17 -2.14
C 1.92 2.08 -1.19
H 3.93 1.80 -0.50
H -1.06 -4.30 1.69
H -2.09 1.31 3.48
H 0.83 -2.78 2.18
N -0.84 -0.19 -4.10
H -0.58 2.74 -0.51
H 1.72 2.98 -0.61
C -0.10 2.29 1.51
H -1.68 -1.48 -0.69
H 1.29 -3.94 0.94
C -0.66 1.89 0.18
C -0.10 -0.56 0.45
C 3.40 1.92 -1.44
C -0.41 0.45 -1.83
S 1.18 -1.79 0.04

Rotational constants (GHz): 0.354, 0.296, 0.244

CCO[C@@H](CCCc1ccccc1)[C@@H](Oc1conn1)[N+](=O)[O-], C15H19N3O5:

42
CCO[C@@H](CCCc1ccccc1)[C@@H](Oc1conn1)[N+](=O)[O-] C15H19N3O5
H -2.02 -1.33 1.68
C 0.74 -2.94 0.56
O -0.27 0.58 -1.23
H 0.60 0.65 3.44
C -1.23 -3.72 -0.59
O 1.82 1.64 -2.41
C -0.04 0.13 2.72
H 0.68 5.24 -0.68
C 0.47 -1.28 -2.70
H 1.72 1.38 1.27
C 0.67 -1.16 2.33
H -1.21 0.73 0.99
C 0.79 1.51 0.72
H -1.25 2.99 0.06
H -1.69 -4.36 -1.33
C 0.91 0.59 -0.50
H -1.08 5.32 -0.84
N -1.65 -0.73 -2.57
C -0.39 1.11 1.60
H -3.06 -2.78 -0.00
H 0.75 -4.47 -0.95
C -0.41 -0.43 -2.11
H 1.53 -1.42 -2.66
O 0.81 2.87 0.35
H -0.75 2.03 2.07
N -1.59 -1.70 -3.38
O -0.24 -2.09 -3.49
C -0.32 3.37 -0.37
C -1.40 -2.01 1.10
C -0.26 4.88 -0.28
H 1.67 -0.93 1.95
O 3.17 0.91 -0.87
H 0.84 -1.74 3.24
N 2.07 1.10 -1.35
H 1.21 -0.42 -0.22
H -0.27 3.04 -1.41
C -2.00 -2.84 0.16
H -0.96 -0.11 3.26
C -0.02 -2.04 1.31
H 1.81 -2.99 0.72
C 0.15 -3.78 -0.38
H -0.34 5.20 0.76

Rotational constants (GHz): 0.366, 0.233, 0.189

CCO[C@@H](CCCc1ccccc1)[C@H](Oc1conn1)[N+](=O)[O-], C15H19N3O5:

42
CCO[C@@H](CCCc1ccccc1)[C@H](Oc1conn1)[N+](=O)[O-] C15H19N3O5
C 4.25 0.29 0.68
C 2.37 -0.39 -2.61
O -1.81 0.72 -3.20
C -1.72 0.49 -0.29
H 0.61 -1.36 3.35
N 2.32 -2.53 -2.10
H -1.87 1.47 -0.76
H 1.92 1.89 2.55
H 0.29 0.36 3.41
N 1.27 -2.01 -1.64
H -5.47 1.91 -0.93
C -0.99 -0.38 -1.30
C 3.61 1.32 1.35
C 2.42 1.08 2.03
H 0.01 1.18 0.73
H -0.96 -1.43 -1.02
C 0.53 -0.46 2.74
C -0.60 -0.64 1.72
H -1.47 1.32 1.65
C 3.70 -0.99 0.71
C -0.91 0.66 0.99
O 3.07 -1.52 -2.73
H -3.73 1.53 0.82
H -4.93 0.46 -1.79
H 4.19 -1.80 0.19
C -4.05 0.73 0.15
O 0.28 0.17 -1.51
H -4.79 0.13 0.67
O -2.96 -0.16 -0.08
H 4.03 2.32 1.34
H 2.78 0.51 -3.03
H -0.29 -1.42 1.01
C -4.61 1.28 -1.14
H -1.49 -1.02 2.21
C 1.85 -0.19 2.06
H 5.18 0.47 0.16
C 1.24 -0.68 -1.93
H -3.87 1.87 -1.68
O -2.27 -1.39 -2.98
H 2.09 -2.22 1.40
C 2.51 -1.23 1.39
N -1.75 -0.35 -2.61

Rotational constants (GHz): 0.382, 0.207, 0.155

CCO[C@@](CCO)(c1ncnnc1N)N(C)CC, C11H21N5O2:

39
CCO[C@@](CCO)(c1ncnnc1N)N(C)CC C11H21N5O2
N 2.17 -0.55 -3.24
H -1.77 -1.80 0.99
C -1.86 2.95 -0.71
H 1.03 0.97 -3.99
C 1.56 -1.35 -1.18
H -2.87 2.83 -0.30
H 1.82 0.82 0.42
H 1.44 -2.05 0.71
C 0.52 -0.39 -1.10
O -2.13 -1.21 -2.30
H 3.36 0.83 2.36
H 0.11 2.16 -0.41
C 1.43 0.61 1.42
H -1.18 0.62 2.50
H -1.80 -0.31 -2.32
N 1.76 -2.30 -0.22
C -2.52 -1.49 -0.96
H -1.88 2.68 -1.76
C -0.46 -0.33 0.09
C 2.57 0.08 2.28
H -1.58 4.00 -0.61
H 2.24 -0.15 3.29
H -3.22 -0.74 -0.60
H -1.11 -1.14 2.67
C -0.88 2.08 0.03
O -1.37 0.74 -0.05
H -3.03 -2.45 -0.99
C -1.35 -1.60 0.01
N 0.33 0.43 -2.11
H 3.00 -0.82 1.84
N 0.32 -0.34 1.33
C -0.51 -0.25 2.53
H 1.10 1.57 1.83
H -0.72 -2.45 -0.26
H 2.64 -2.79 -0.30
H 0.14 -0.15 3.39
C 1.17 0.31 -3.15
H -0.82 2.37 1.08
N 2.37 -1.40 -2.24

Rotational constants (GHz): 0.464, 0.433, 0.341